Relaxed molecules, computed positions (Å). Atoms in the order of the SMILES, hydrogens last

{"atoms": ["O", "C", "C", "C", "F", "F", "C", "C", "C", "C", "C", "C", "C", "S", "H", "H", "H", "H", "H", "H", "H", "H", "H", "H"],
 "positions": [[1.836, -0.932, 1.42], [1.254, -0.793, 0.375], [0.439, -1.884, -0.322], [-0.455, -2.603, 0.652], [-1.081, -3.639, 0.03], [-1.427, -1.77, 1.107], [-0.249, -1.171, -1.484], [0.743, -0.056, -1.838], [1.213, 0.473, -0.477], [0.237, 1.435, 0.157], [-0.094, 1.563, 1.478], [-1.019, 2.617, 1.717], [-1.372, 3.271, 0.575], [-0.589, 2.61, -0.797], [1.161, -2.616, -0.693], [0.085, -2.992, 1.514], [-0.458, -1.832, -2.319], [-1.189, -0.736, -1.144], [0.303, 0.715, -2.467], [1.598, -0.474, -2.374], [2.206, 0.922, -0.512], [0.316, 0.928, 2.248], [-1.406, 2.87, 2.692], [-2.054, 4.097, 0.459]]}

SMILES: O=C1[C@@H](C(F)F)CC[C@H]1c1cccs1

---

{"atoms": ["C", "O", "C", "O", "C", "C", "C", "C", "C", "C", "H", "H", "H", "H", "H", "H", "H", "H", "H", "H", "H", "H", "H", "H"],
 "positions": [[-3.409, -1.852, -1.394], [-2.109, -2.238, -0.935], [-1.504, -1.332, -0.146], [-2.001, -0.272, 0.141], [-0.168, -1.835, 0.334], [0.705, -0.73, 0.906], [1.187, 0.251, -0.156], [2.018, 1.361, 0.428], [2.053, 2.699, -0.251], [1.313, 2.533, 1.05], [-3.763, -2.681, -1.995], [-4.071, -1.676, -0.551], [-3.344, -0.944, -1.989], [-0.379, -2.597, 1.087], [0.323, -2.35, -0.492], [0.146, -0.186, 1.667], [1.567, -1.183, 1.4], [0.322, 0.691, -0.658], [1.762, -0.285, -0.917], [2.935, 1.048, 0.911], [2.977, 3.256, -0.239], [1.465, 2.813, -1.149], [1.739, 2.982, 1.934], [0.233, 2.526, 1.013]]}

SMILES: COC(=O)CCCC1CC1

---

{"atoms": ["C", "C", "C", "O", "O", "N", "C", "Si", "C", "C", "C", "H", "H", "H", "H", "H", "H", "H", "H", "H", "H", "H", "H", "H", "H", "H"],
 "positions": [[3.655, 2.519, -1.161], [2.738, 1.65, -0.319], [1.493, 1.278, -1.074], [1.235, 1.613, -2.195], [0.567, 0.491, -0.439], [0.921, 0.123, 0.892], [-0.014, -0.6, 1.383], [-1.634, -1.134, 0.543], [-2.63, 0.378, 0.116], [-2.516, -2.167, 1.822], [-1.238, -2.152, -0.964], [4.547, 2.777, -0.595], [3.155, 3.438, -1.458], [3.955, 2.002, -2.07], [3.228, 0.73, 0.0], [2.44, 2.149, 0.604], [0.226, -0.901, 2.4], [-3.604, 0.087, -0.279], [-2.8, 1.003, 0.992], [-2.117, 0.974, -0.638], [-2.723, -1.592, 2.725], [-1.924, -3.038, 2.106], [-3.47, -2.528, 1.434], [-0.735, -1.547, -1.715], [-2.156, -2.551, -1.4], [-0.595, -2.996, -0.714]]}

SMILES: CCC(=O)O/N=C\[Si](C)(C)C

---

{"atoms": ["O", "C", "C", "C", "C", "Br", "H", "H", "H", "H", "H", "H", "H"],
 "positions": [[0.56, -2.104, -1.579], [-0.113, -0.853, -1.591], [0.358, 0.036, -0.487], [-0.445, 0.511, 0.466], [0.028, 1.385, 1.566], [-0.188, 0.48, 3.29], [0.432, -2.496, -0.712], [-1.197, -0.986, -1.524], [0.113, -0.415, -2.561], [1.418, 0.265, -0.468], [-1.5, 0.261, 0.461], [-0.552, 2.296, 1.662], [1.084, 1.619, 1.48]]}

SMILES: OC/C=C/CBr

---

{"atoms": ["O", "N", "C", "C", "C", "C", "O", "H", "H", "H", "H", "H", "H", "H"],
 "positions": [[0.43, 0.492, 3.026], [-0.046, -0.585, 2.756], [-0.341, -0.768, 1.311], [-0.002, 0.401, 0.413], [-0.364, 0.084, -1.007], [0.487, 0.473, -2.127], [0.473, -0.879, -1.656], [0.203, -1.671, 1.027], [-1.401, -1.029, 1.283], [1.063, 0.621, 0.476], [-0.537, 1.294, 0.738], [-1.421, -0.063, -1.209], [1.403, 1.014, -1.923], [0.054, 0.619, -3.107]]}

SMILES: O=NCC[C@H]1CO1

---

{"atoms": ["C", "C", "C", "C", "C", "C", "C", "C", "C", "C", "O", "H", "H", "H", "H", "H", "H", "H", "H", "H", "H", "H", "H"],
 "positions": [[3.239, 1.695, 0.348], [2.9, 0.609, -0.051], [2.442, -0.696, -0.524], [0.956, -0.922, -0.248], [0.485, -0.782, 1.198], [-1.003, -0.439, 1.068], [-1.046, 0.542, -0.101], [-2.34, 0.742, -0.821], [-3.521, 0.291, -0.404], [0.074, 0.058, -1.018], [0.245, 0.392, -2.164], [3.552, 2.652, 0.685], [3.03, -1.481, -0.047], [2.611, -0.764, -1.599], [0.686, -1.914, -0.622], [0.662, -1.681, 1.787], [1.017, 0.044, 1.674], [-1.423, -0.027, 1.983], [-1.572, -1.335, 0.811], [-0.683, 1.518, 0.252], [-2.268, 1.291, -1.753], [-3.629, -0.26, 0.521], [-4.417, 0.469, -0.98]]}

SMILES: C#CC[C@H]1CC[C@H](C=C)C1=O